# Isomers of C9H11NO3, calculated (gas phase, 298.15 K, ±0.01 eV)

isomer: relative enthalpy (eV)
O=[N+]([O-])[C@@H]1CC[C@H](c2ccco2)C1: 0.025
O=[N+]([O-])[C@@H]1CC[C@@H](c2ccco2)C1: 0.000